# Computed tautomeric equilibria (gas phase, 298.15 K, ±3 kJ/mol)

tautomer A	tautomer B	ΔH (A to B) (kJ/mol)	ΔG (A to B) (kJ/mol)
COC(O)=Nc1cccnc1	COC(=O)Nc1cccnc1	-75	-77
COC(=O)Nc1cnnn1CSC1=NC([N+](=O)[O-])C(=N)C=C1	COC(=O)Nc1cnnn1CSc1ccc(N)c([N+](=O)[O-])n1	-132	-130
COC(=O)N=c1cn[nH]n1CSC1=NC([N+](=O)[O-])C(=N)C=C1	COC(=O)Nc1cnnn1CSc1ccc(N)c([N+](=O)[O-])n1	-204	-201
COC(O)=Nc1cnnn1CSC1=NC(=[N+]([O-])O)C(=N)C=C1	COC(=O)Nc1cnnn1CSc1ccc(N)c([N+](=O)[O-])n1	-174	-178
COC(O)=Nc1nsc(C#N)n1	COC(=O)Nc1nsc(C#N)n1	-39	-43
COC(=O)N=c1nc(C#N)s[nH]1	COC(=O)Nc1nsc(C#N)n1	-70	-73